## Reaction thermochemistry, calculated (gas phase, 298.15 K, machine-learned potential, ±0.7 kcal/mol)

reaction	ΔH (kcal/mol)	ΔG (kcal/mol)
CC(=O)OC(C(=O)O)C(=O)O -> CC(=O)OCC(=O)O + O=C=O	-12.4	-23.3
CC(=O)OC(C(=O)O)C(=O)O + CO -> COC(=O)C(OC(C)=O)C(=O)O + O	-5.8	-4.1
CC(=O)OC(C(=O)O)C(=O)O + ClCl -> CC(=O)OC(Cl)(C(=O)O)C(=O)O + Cl	-24.5	-22.6
CC(=O)OC(C(=O)O)C(=O)O + ClCl -> O=C(CCl)OC(C(=O)O)C(=O)O + Cl	-22.2	-20.1